**Bond dissociation enthalpies, computed (isolated molecules, 298.15 K, ±2 kJ/mol)**

COC(=O)n1cccc1:

bond	radicals formed	bond dissociation enthalpy (kJ/mol)
C-O	methyl radical, [CH3] + [O]C(=O)n1cccc1	372.8
C-O	methoxy radical, C[O] + O=[C]n1cccc1	425.1
C-N	CO[C]=O + C1=C[N]C=C1	375.5
C-H	[CH2]OC(=O)n1cccc1 + hydrogen atom, [H]	418.4
C-H	COC(=O)n1[c]ccc1 + hydrogen atom, [H]	505.8
C-H	COC(=O)n1c[c]cc1 + hydrogen atom, [H]	499.2

CS(=O)(=O)c1ccc(C2CC2)o1:

bond	radicals formed	bond dissociation enthalpy (kJ/mol)
C-S	methyl radical, [CH3] + O=[S](=O)c1ccc(C2CC2)o1	304.3
C-S	C[S](=O)=O + [c]1ccc(C2CC2)o1	366.7
C-C	CS(=O)(=O)c1cc[c]o1 + [CH]1CC1	516.0
C-H	[CH2]S(=O)(=O)c1ccc(C2CC2)o1 + hydrogen atom, [H]	434.1
C-H	CS(=O)(=O)c1[c]cc(C2CC2)o1 + hydrogen atom, [H]	507.9
C-H	CS(=O)(=O)c1c[c]c(C2CC2)o1 + hydrogen atom, [H]	503.9
C-H	CS(=O)(=O)c1ccc([C]2CC2)o1 + hydrogen atom, [H]	404.6
C-H	CS(=O)(=O)c1ccc(C2[CH]C2)o1 + hydrogen atom, [H]	456.3

C=CCC=COCC(=C)S(C)(=O)=O:

bond	radicals formed	bond dissociation enthalpy (kJ/mol)
C-C	vinyl radical, [CH]=C + [CH2]C=COCC(=C)S(C)(=O)=O	354.7
C-C	allyl radical, [CH2]C=C + [CH]=COCC(=C)S(C)(=O)=O	363.5
C-O	[CH]=CCC=C + C=C(C[O])S(C)(=O)=O	421.4
C-O	C=CCC=C[O] + [CH2]C(=C)S(C)(=O)=O	204.5
C-C	[CH2]OC=CCC=C + C=[C]S(C)(=O)=O	421.1
C-S	C=[C]COC=CCC=C + C[S](=O)=O	334.6
C-S	C=CCC=COCC(=C)[S](=O)=O + methyl radical, [CH3]	304.1
C-H	[CH]=CCC=COCC(=C)S(C)(=O)=O + hydrogen atom, [H]	467.4
C-H	C=[C]CC=COCC(=C)S(C)(=O)=O + hydrogen atom, [H]	452.7
C-H	C=C[CH]C=COCC(=C)S(C)(=O)=O + hydrogen atom, [H]	316.1
C-H	C=CC[C]=COCC(=C)S(C)(=O)=O + hydrogen atom, [H]	457.2
C-H	C=CCC=[C]OCC(=C)S(C)(=O)=O + hydrogen atom, [H]	460.9
C-H	C=CCC=CO[CH]C(=C)S(C)(=O)=O + hydrogen atom, [H]	345.6
C-H	[CH]=C(COC=CCC=C)S(C)(=O)=O + hydrogen atom, [H]	467.7
C-H	[CH2]S(=O)(=O)C(=C)COC=CCC=C + hydrogen atom, [H]	437.0

Sc1cc(Br)ccn1:

bond	radicals formed	bond dissociation enthalpy (kJ/mol)
C-S	sulfanyl radical, [SH] + Brc1c[c]ncc1	355.4
C-Br	Sc1c[c]ccn1 + bromine atom, [Br]	339.3
S-H	[S]c1cc(Br)ccn1 + hydrogen atom, [H]	363.3
C-H	Sc1[c]c(Br)ccn1 + hydrogen atom, [H]	480.4
C-H	Sc1cc(Br)[c]cn1 + hydrogen atom, [H]	483.3
C-H	Sc1cc(Br)c[c]n1 + hydrogen atom, [H]	451.9